Deprotonation enthalpies, computed (gas phase, 298.15 K, machine-learned potential, ±0.02 eV)

CC(=O)OCCCCS:

ion formed	atom	deprotonation enthalpy (eV)
CC(=O)OCCCC[S-]	S	15.175
[CH2-]C(=O)OCCCCS	C	15.816

O=[N+]([O-])CC1CCCC1:

ion formed	atom	deprotonation enthalpy (eV)
O=[N+]([O-])[CH-]C1CCCC1	C	15.393

COC(=O)CCC(C)S:

ion formed	atom	deprotonation enthalpy (eV)
COC(=O)CCC(C)[S-]	S	15.128
COC(=O)[CH-]CC(C)S	C	15.838

C1CCC2NC2NC1:

ion formed	atom	deprotonation enthalpy (eV)
C1CCC2[N-]C2NC1	N	16.597
C1CCC2NC2[N-]C1	N	16.610